Distorted molecules, calculated positions (nm) and forces (kJ/mol/nm, ±9). Atoms in the order of the SMILES, hydrogens last

C[Si](C)(C)C(=O)CBr

Energy above the relaxed shape: 107.7 kJ/mol

Positions:
C1 -0.1294 0.0206 -0.1332
Si2 -0.0005 -0.0459 -0.0088
C3 0.1193 -0.1665 -0.0880
C4 -0.0957 -0.1288 0.1244
C5 0.1099 0.0998 0.0590
O6 0.2125 0.0676 0.1106
C7 0.0575 0.2354 0.0642
Br8 -0.0923 0.2594 0.1604
H9 -0.0720 0.0705 -0.2191
H10 -0.1926 -0.0581 -0.1729
H11 -0.1835 0.1052 -0.0949
H12 0.1558 -0.1135 -0.1742
H13 0.1886 -0.1970 -0.0147
H14 0.0605 -0.2564 -0.1382
H15 -0.1441 -0.2187 0.1008
H16 -0.0178 -0.1569 0.2097
H17 -0.1734 -0.0679 0.1751
H18 0.0311 0.2680 -0.0431
H19 0.1393 0.3002 0.1066

Forces:
C1 2186 774 -1058
Si2 -885 -4 -1130
C3 -3023 -853 -1571
C4 1568 796 3349
C5 -2327 -2184 -312
O6 2057 -92 741
C7 2859 2752 -2828
Br8 -2577 77 1800
H9 -662 -935 732
H10 -172 83 -13
H11 -640 4 474
H12 934 136 -160
H13 1089 -479 336
H14 1115 1524 1366
H15 -450 -1326 -768
H16 -1475 477 -1473
H17 569 -16 -356
H18 640 -354 1441
H19 -805 -380 -570

N#Cc1ccc(C/C=C/c2cccs2)cc1

Energy above the relaxed shape: 55.5 kJ/mol

Positions:
N1 0.1999 0.5591 0.0802
C2 0.1785 0.4473 0.0911
C3 0.1498 0.3023 0.1177
C4 0.2404 0.2073 0.0651
C5 0.2159 0.0741 0.0812
C6 0.1064 0.0318 0.1577
C7 0.0772 -0.1192 0.1748
C8 -0.0029 -0.1768 0.0653
C9 -0.0540 -0.1137 -0.0405
C10 -0.1388 -0.1695 -0.1466
C11 -0.1815 -0.1050 -0.2540
C12 -0.2666 -0.1907 -0.3406
C13 -0.2654 -0.3163 -0.2930
S14 -0.1833 -0.3369 -0.1448
C15 0.0184 0.1261 0.2065
C16 0.0421 0.2635 0.1855
H17 0.3221 0.2404 0.0068
H18 0.2868 -0.0011 0.0455
H19 0.1739 -0.1698 0.1791
H20 0.0262 -0.1342 0.2698
H21 -0.0294 -0.2818 0.0835
H22 -0.0296 -0.0081 -0.0496
H23 -0.1646 -0.0018 -0.2739
H24 -0.3087 -0.1545 -0.4264
H25 -0.3198 -0.4034 -0.3356
H26 -0.0679 0.0953 0.2637
H27 -0.0255 0.3369 0.2266

Forces:
N1 324 1594 -319
C2 -759 -3263 879
C3 2737 1981 -2021
C4 -750 613 -1
C5 335 -895 585
C6 -454 -1201 -223
C7 912 1739 89
C8 -920 -1171 -57
C9 50 468 -220
C10 1568 -708 2289
C11 -2125 -392 -2219
C12 2596 843 2656
C13 -1431 -1815 -690
S14 55 278 -108
C15 31 556 179
C16 -2087 -937 1466
H17 751 306 -364
H18 -276 321 -80
H19 -59 -147 166
H20 14 -112 99
H21 125 216 -287
H22 -131 -43 -224
H23 167 501 -22
H24 -1081 490 -1918
H25 546 800 371
H26 -35 -7 -16
H27 -101 -14 -13

C#CC[C@H](C=O)/C=C/C(F)F

Energy above the relaxed shape: 526.9 kJ/mol

Positions:
C1 0.2672 -0.1171 0.1100
C2 0.1794 -0.1655 0.0575
C3 0.0451 -0.1882 0.0013
C4 -0.0657 -0.1054 0.0109
C5 -0.1884 -0.1436 -0.0498
O6 -0.1941 -0.2391 -0.1081
C7 -0.0168 0.0569 -0.0384
C8 -0.0346 0.1625 0.0058
C9 0.0058 0.2851 -0.0441
F10 0.0996 0.3453 0.0307
F11 -0.1124 0.3589 -0.0357
H12 0.3530 -0.0871 0.1646
H13 0.0138 -0.2835 0.0323
H14 0.0728 -0.1979 -0.1117
H15 -0.0890 -0.0748 0.1295
H16 -0.2802 -0.0816 -0.0198
H17 0.0074 0.0432 -0.1547
H18 -0.0675 0.1748 0.1371
H19 0.0193 0.2749 -0.1586

Forces:
C1 7554 3260 4363
C2 -8590 -2082 -3433
C3 4526 -3154 -3567
C4 609 9208 5333
C5 -1625 6508 4425
O6 -1272 -7768 -5372
C7 393 -16779 -8907
C8 -2348 9574 12305
C9 -1512 2469 -2934
F10 -37 -8 -732
F11 535 960 -20
H12 80 127 -106
H13 -254 -1659 114
H14 -839 -258 1437
H15 288 -966 -2639
H16 757 -242 -528
H17 71 434 2336
H18 717 -332 -3831
H19 944 707 1755

CO/C(C[Si](C)(C)C)=N\CS(C)(=O)=O

Energy above the relaxed shape: 178.8 kJ/mol

Positions:
C1 -0.2107 0.0852 0.2146
O2 -0.0958 0.0099 0.2007
C3 -0.0788 -0.0736 0.0910
C4 -0.1554 -0.0552 -0.0309
Si5 -0.0866 0.0687 -0.1477
C6 -0.0512 0.2337 -0.0601
C7 0.0699 0.0068 -0.2146
C8 -0.2081 0.0988 -0.2892
N9 0.0078 -0.1602 0.0880
C10 0.1050 -0.1664 0.2061
S11 0.2484 -0.0869 0.1666
C12 0.3223 -0.1870 0.0400
O13 0.3411 -0.0939 0.2852
O14 0.2175 0.0529 0.1111
H15 -0.2078 0.1408 0.3070
H16 -0.3051 0.0229 0.2137
H17 -0.2208 0.1667 0.1345
H18 -0.1609 -0.1448 -0.0846
H19 -0.2682 -0.0286 -0.0082
H20 0.0034 0.3007 -0.1354
H21 0.0043 0.2172 0.0238
H22 -0.1400 0.2800 -0.0309
H23 0.1469 0.0035 -0.1377
H24 0.1124 0.0616 -0.2942
H25 0.0587 -0.1042 -0.2479
H26 -0.1700 0.1728 -0.3610
H27 -0.3043 0.1381 -0.2523
H28 -0.2162 0.0008 -0.3441
H29 0.0675 -0.1058 0.2988
H30 0.1338 -0.2659 0.2374
H31 0.3554 -0.2794 0.0754
H32 0.2425 -0.1870 -0.0411
H33 0.4071 -0.1208 -0.0004

Forces:
C1 -2239 1295 -1438
O2 938 -1060 -654
C3 -1835 2467 1156
C4 -3758 1581 831
Si5 -148 2273 -469
C6 129 -216 -3655
C7 511 -3047 188
C8 164 -616 -57
N9 4253 -2885 1880
C10 -3545 910 909
S11 3914 4707 745
C12 -697 3373 -2413
O13 -2260 -18 -2388
O14 652 -4168 1255
H15 306 -213 402
H16 975 545 -1
H17 132 -1244 840
H18 104 -1481 -605
H19 2012 -292 -380
H20 -641 -808 1158
H21 1814 -295 2094
H22 -1427 928 271
H23 -41 93 253
H24 195 658 -1029
H25 126 1727 318
H26 82 -212 237
H27 192 -496 -259
H28 -411 924 393
H29 568 -1143 -1506
H30 -316 -327 -183
H31 306 -1319 513
H32 1020 -544 865
H33 -1078 -1096 728

C=C[C@H]1CC[C@H](C=O)C1

Energy above the relaxed shape: 599.6 kJ/mol

Positions:
C1 -0.0641 0.1833 -0.2448
C2 -0.1056 0.1020 -0.1522
C3 -0.0161 0.0378 -0.0637
C4 -0.0336 0.1164 0.0948
C5 0.0482 -0.0014 0.1767
C6 0.0344 -0.1293 0.0949
C7 0.1421 -0.2044 0.0723
O8 0.2615 -0.1510 0.0820
C9 -0.0573 -0.1123 -0.0179
H10 0.0313 0.1821 -0.2816
H11 -0.1357 0.2096 -0.3176
H12 -0.2281 0.1274 -0.1084
H13 0.0817 0.0515 -0.0843
H14 -0.1316 0.1359 0.1444
H15 0.0345 0.1871 0.0933
H16 0.0062 0.0140 0.2588
H17 0.1571 -0.0169 0.1816
H18 -0.0271 -0.1968 0.1520
H19 0.1339 -0.2883 0.0248
H20 -0.0338 -0.1533 -0.1080
H21 -0.1614 -0.1135 -0.0118

Forces:
C1 -1639 -95 -2036
C2 -4328 1437 2223
C3 -4903 -289 5881
C4 632 -6020 -1482
C5 2599 -186 -7535
C6 -7147 1002 3950
C7 9893 5034 222
O8 -3474 -2583 16
C9 1662 4556 -2168
H10 2468 21 -461
H11 -757 1289 -404
H12 3433 -1435 -1526
H13 3093 39 -769
H14 725 -218 -956
H15 2293 4248 -153
H16 -3120 -472 7240
H17 59 2378 364
H18 -418 -825 1036
H19 -395 -5256 -2319
H20 813 -2477 -2122
H21 -1488 -147 999

C[Si](C)(C)[C@@H]1CC[C@H](C=O)CC1

Energy above the relaxed shape: 151.1 kJ/mol

Positions:
C1 0.2356 -0.1531 -0.1638
Si2 0.1537 0.0059 -0.1045
C3 0.2976 0.1259 -0.0533
C4 0.0674 0.0903 -0.2501
C5 0.0363 -0.0207 0.0321
C6 -0.0717 -0.1205 -0.0029
C7 -0.1694 -0.1454 0.1120
C8 -0.2305 -0.0223 0.1736
C9 -0.3360 0.0340 0.0821
O10 -0.3393 0.1465 0.0489
C11 -0.1206 0.0743 0.2136
C12 -0.0292 0.1085 0.0962
H13 0.3032 -0.1323 -0.2446
H14 0.1606 -0.2151 -0.2046
H15 0.2912 -0.1968 -0.0809
H16 0.3682 0.1402 -0.1206
H17 0.3309 0.0921 0.0394
H18 0.2489 0.2245 -0.0189
H19 -0.0198 0.0225 -0.2840
H20 0.1269 0.1121 -0.3403
H21 0.0115 0.1856 -0.2228
H22 0.0969 -0.0700 0.1169
H23 -0.0329 -0.2149 -0.0457
H24 -0.1406 -0.0770 -0.0804
H25 -0.1163 -0.2082 0.1929
H26 -0.2410 -0.2182 0.0860
H27 -0.2852 -0.0448 0.2656
H28 -0.4027 -0.0435 0.0529
H29 -0.0614 0.0334 0.2948
H30 -0.1623 0.1751 0.2514
H31 -0.0803 0.1519 0.0185
H32 0.0650 0.1719 0.1313

Forces:
C1 1 1136 768
Si2 1926 1681 -1492
C3 -5779 597 2715
C4 -2256 -141 -352
C5 13 -480 2539
C6 -1666 243 -865
C7 1967 -1911 1994
C8 343 423 512
C9 1899 -1602 1518
O10 -697 2619 -1120
C11 -239 2326 -76
C12 3872 -1334 1595
H13 452 259 -280
H14 -725 -1149 -166
H15 -131 -337 -137
H16 3105 626 -2871
H17 1223 -860 1405
H18 647 -1039 -983
H19 1224 762 273
H20 -32 -178 486
H21 884 -948 -94
H22 -555 543 -960
H23 -188 388 388
H24 829 -178 45
H25 -318 1215 -742
H26 -1286 -561 -830
H27 -105 -486 -32
H28 -1359 -663 -745
H29 26 -207 109
H30 318 -1551 -439
H31 -1203 1596 -1495
H32 -2192 -792 -673